Enthalpies of homolysis, calculated (gas phase, 298.15 K, from a machine-learned potential, ±0.5 kcal/mol):

**CSCCc1cccc(Cl)c1**

bond	radicals formed	enthalpy of homolysis (kcal/mol)
C-C	[CH2]SC + [CH2]c1cccc(Cl)c1	70.2
C-S	C[S] + [CH2]Cc1cccc(Cl)c1	73.6
C-S	[CH3] (methyl radical) + [S]CCc1cccc(Cl)c1	73.9
C-H	CSC[CH]c1cccc(Cl)c1 + [H] (hydrogen atom)	87.1
C-H	CS[CH]Cc1cccc(Cl)c1 + [H] (hydrogen atom)	93.1
C-H	[CH2]SCCc1cccc(Cl)c1 + [H] (hydrogen atom)	93.8
C-Cl	CSCCc1c[c]ccc1 + [Cl] (chlorine atom)	97.0
C-C	[CH2]CSC + Clc1c[c]ccc1	102.6
C-H	CSCCc1c[c]cc(Cl)c1 + [H] (hydrogen atom)	112.8
C-H	CSCCc1[c]ccc(Cl)c1 + [H] (hydrogen atom)	113.2
C-H	CSCCc1[c]c(Cl)ccc1 + [H] (hydrogen atom)	114.2
C-H	CSCCc1cc[c]c(Cl)c1 + [H] (hydrogen atom)	114.7

**CSCCc1cccc(F)c1**

bond	radicals formed	enthalpy of homolysis (kcal/mol)
C-C	[CH2]SC + [CH2]c1cccc(F)c1	70.1
C-S	C[S] + [CH2]Cc1cccc(F)c1	73.6
C-S	[CH3] (methyl radical) + Fc1cccc(CC[S])c1	73.9
C-H	CSC[CH]c1cccc(F)c1 + [H] (hydrogen atom)	87.2
C-H	CS[CH]Cc1cccc(F)c1 + [H] (hydrogen atom)	93.1
C-H	[CH2]SCCc1cccc(F)c1 + [H] (hydrogen atom)	93.7
C-C	[CH2]CSC + Fc1c[c]ccc1	102.5
C-H	CSCCc1c[c]cc(F)c1 + [H] (hydrogen atom)	112.9
C-H	CSCCc1[c]ccc(F)c1 + [H] (hydrogen atom)	113.5
C-H	CSCCc1[c]c(F)ccc1 + [H] (hydrogen atom)	115.0
C-H	CSCCc1cc[c]c(F)c1 + [H] (hydrogen atom)	115.4
C-F	CSCCc1c[c]ccc1 + [F] (fluorine atom)	126.5

**CSCCc1cccc(O)c1**

bond	radicals formed	enthalpy of homolysis (kcal/mol)
C-C	[CH2]SC + [CH2]c1cccc(O)c1	70.3
C-S	C[S] + [CH2]Cc1cccc(O)c1	73.7
C-S	[CH3] (methyl radical) + Oc1cccc(CC[S])c1	73.9
C-H	CSC[CH]c1cccc(O)c1 + [H] (hydrogen atom)	87.3
O-H	CSCCc1cccc([O])c1 + [H] (hydrogen atom)	87.9
C-H	CS[CH]Cc1cccc(O)c1 + [H] (hydrogen atom)	93.5
C-H	[CH2]SCCc1cccc(O)c1 + [H] (hydrogen atom)	93.8
C-C	[CH2]CSC + Oc1c[c]ccc1	102.5
C-O	CSCCc1c[c]ccc1 + [OH] (hydroxyl radical)	111.7
C-H	CSCCc1c[c]cc(O)c1 + [H] (hydrogen atom)	112.6
C-H	CSCCc1[c]ccc(O)c1 + [H] (hydrogen atom)	113.5
C-H	CSCCc1[c]c(O)ccc1 + [H] (hydrogen atom)	113.6
C-H	CSCCc1cc[c]c(O)c1 + [H] (hydrogen atom)	113.7

**CSCCc1cccc(OC(C)=O)c1**

bond	radicals formed	enthalpy of homolysis (kcal/mol)
C-C	[CH2]SC + [CH2]c1cccc(OC(C)=O)c1	71.1
C-S	[CH3] (methyl radical) + CC(=O)Oc1cccc(CC[S])c1	74.4
C-S	C[S] + [CH2]Cc1cccc(OC(C)=O)c1	74.4
C-O	CSCCc1cccc([O])c1 + C[C]=O (acetyl radical)	77.1
C-H	CSC[CH]c1cccc(OC(C)=O)c1 + [H] (hydrogen atom)	87.9
C-C	CSCCc1cccc(O[C]=O)c1 + [CH3] (methyl radical)	93.9
C-H	CS[CH]Cc1cccc(OC(C)=O)c1 + [H] (hydrogen atom)	93.9
C-H	[CH2]SCCc1cccc(OC(C)=O)c1 + [H] (hydrogen atom)	94.3
C-H	[CH2]C(=O)Oc1cccc(CCSC)c1 + [H] (hydrogen atom)	98.5
C-O	CSCCc1c[c]ccc1 + CC([O])=O	100.8
C-C	[CH2]CSC + CC(=O)Oc1c[c]ccc1	103.5
C-H	CSCCc1c[c]cc(OC(C)=O)c1 + [H] (hydrogen atom)	112.8
C-H	CSCCc1[c]ccc(OC(C)=O)c1 + [H] (hydrogen atom)	113.1
C-H	CSCCc1[c]c(OC(C)=O)ccc1 + [H] (hydrogen atom)	113.7
C-H	CSCCc1cc[c]c(OC(C)=O)c1 + [H] (hydrogen atom)	114.9

**CSCCc1cccc(S(C)(=O)=O)c1**

bond	radicals formed	enthalpy of homolysis (kcal/mol)
C-C	[CH2]SC + [CH2]c1cccc(S(C)(=O)=O)c1	70.7
C-S	CSCCc1cccc([S](=O)=O)c1 + [CH3] (methyl radical)	71.8
C-S	C[S] + [CH2]Cc1cccc(S(C)(=O)=O)c1	73.9
C-S	[CH3] (methyl radical) + CS(=O)(=O)c1cccc(CC[S])c1	73.9
C-S	CSCCc1c[c]ccc1 + C[S](=O)=O	83.5
C-H	CSC[CH]c1cccc(S(C)(=O)=O)c1 + [H] (hydrogen atom)	87.1
C-H	CS[CH]Cc1cccc(S(C)(=O)=O)c1 + [H] (hydrogen atom)	93.3
C-H	[CH2]SCCc1cccc(S(C)(=O)=O)c1 + [H] (hydrogen atom)	94.2
C-C	[CH2]CSC + CS(=O)(=O)c1c[c]ccc1	103.3
C-H	[CH2]S(=O)(=O)c1cccc(CCSC)c1 + [H] (hydrogen atom)	104.3
C-H	CSCCc1[c]c(S(C)(=O)=O)ccc1 + [H] (hydrogen atom)	112.5
C-H	CSCCc1[c]ccc(S(C)(=O)=O)c1 + [H] (hydrogen atom)	112.8
C-H	CSCCc1c[c]cc(S(C)(=O)=O)c1 + [H] (hydrogen atom)	113.1
C-H	CSCCc1cc[c]c(S(C)(=O)=O)c1 + [H] (hydrogen atom)	114.6

**CSc1cccc(CCBr)c1**

bond	radicals formed	enthalpy of homolysis (kcal/mol)
C-S	[CH3] (methyl radical) + [S]c1cccc(CCBr)c1	67.7
C-Br	[CH2]Cc1cccc(SC)c1 + [Br] (bromine atom)	71.7
C-C	[CH2]c1cccc(SC)c1 + [CH2]Br	77.9
C-H	CSc1cccc([CH]CBr)c1 + [H] (hydrogen atom)	86.4
C-S	C[S] + BrCCc1c[c]ccc1	86.4
C-H	[CH2]Sc1cccc(CCBr)c1 + [H] (hydrogen atom)	94.1
C-H	CSc1cccc(C[CH]Br)c1 + [H] (hydrogen atom)	99.1
C-C	CSc1c[c]ccc1 + [CH2]CBr	100.8
C-H	CSc1[c]c(CCBr)ccc1 + [H] (hydrogen atom)	112.2
C-H	CSc1c[c]cc(CCBr)c1 + [H] (hydrogen atom)	112.5
C-H	CSc1[c]ccc(CCBr)c1 + [H] (hydrogen atom)	112.5
C-H	CSc1cc[c]c(CCBr)c1 + [H] (hydrogen atom)	113.5